Calculated deprotonation enthalpies (isolated molecules, 298.15 K, machine-learned potential, ±2 kJ/mol):

C#CCO[SiH2]C(C)=O

ion formed: atom | deprotonation enthalpy (kJ/mol)
C#CCO[SiH2]C([CH2-])=O: C | 1472
[C-]#CCO[SiH2]C(C)=O: C | 1511

CSc1nn[nH]n1

CSc1nn[n-]n1: N | 1372

CC(=O)NCNC(=O)CC=O

CC(=O)NCNC(=O)[CH-]C=O: C | 1384
CC(=O)NC[N-]C(=O)CC=O: N | 1432
CC(=O)[N-]CNC(=O)CC=O: N | 1448
[CH2-]C(=O)NCNC(=O)CC=O: C | 1518

C=CCC=CC(=O)CCl

C=CCC=CC(=O)[CH-]Cl: C | 1482